## Reaction enthalpies from bond strengths, computed (gas phase, 298.15 K, bond dissociation enthalpies in kcal/mol, ±0.6 kcal/mol)

N#CCC1C=CCCC1C(F)F + hydrogen chloride (Cl) -> FC(F)Cl + N#CCC1C=CCCC1; broken C-C in N#CCC1C=CCCC1C(F)F 94.0, Cl-H in hydrogen chloride (Cl) 103.0; formed C-Cl in FC(F)Cl 86.2, C-H in N#CCC1C=CCCC1 99.4; ΔH 197.0 - 185.6 = 11.4 kcal/mol

CC(C)CC(=O)Cc1ccc(C(F)(F)F)cc1 + hydrogen chloride (Cl) -> CC(C)CC(=O)C(Cl)c1ccc(C(F)(F)F)cc1 + hydrogen ([H][H]); broken C-H in CC(C)CC(=O)Cc1ccc(C(F)(F)F)cc1 84.8, Cl-H in hydrogen chloride (Cl) 103.0; formed C-Cl in CC(C)CC(=O)C(Cl)c1ccc(C(F)(F)F)cc1 65.7, H-H in hydrogen ([H][H]) 104.1; ΔH 187.8 - 169.8 = 18.0 kcal/mol